# Conformers (computed, isolated molecules, atoms numbered as in the SMILES, hydrogens last, machine-learned potential, ±0.4 kJ/mol)

## C(=C/c1nncc2c3c(ccc12)CCC3)/c1ccncn1

conformer: shape | energy above the lowest (kJ/mol)
1: C1-C2-C3-N4 124°; C2-C1-C16-C17 -39° | 0.0
2: C1-C2-C3-N4 -124°; C2-C1-C16-C17 38° | 0.2
3: C1-C2-C3-N4 121°; C2-C1-C16-C17 170° | 5.6
4: C1-C2-C3-N4 -123°; C2-C1-C16-C17 -165° | 5.7

## C(=C\c1nncc2c3c(ccc12)CCC3)/c1ccncn1

1: C1-C2-C3-N4 -2°; C2-C1-C16-C17 -180° | 0.0
2: C1-C2-C3-N4 23°; C2-C1-C16-C17 18° | 10.5
3: C1-C2-C3-N4 15°; C2-C1-C16-C17 15° | 10.5
4: C1-C2-C3-N4 141°; C2-C1-C16-C17 175° | 11.2

## C(=C/c1nnsn1)/Sc1ccccc1/N=C\c1nn[nH]n1

1: C1-C2-C3-N4 -180°; C2-C1-S8-C9 -180°; C1-S8-C9-C10 -123°; C13-C14-N15-C16 -103°; N15-C16-C17-N18 -179° | 0.0
2: C1-C2-C3-N4 -176°; C2-C1-S8-C9 175°; C1-S8-C9-C10 124°; C13-C14-N15-C16 110°; N15-C16-C17-N18 -12° | 0.9
3: C1-C2-C3-N4 4°; C2-C1-S8-C9 176°; C1-S8-C9-C10 125°; C13-C14-N15-C16 106°; N15-C16-C17-N18 176° | 2.7
4: C1-C2-C3-N4 1°; C2-C1-S8-C9 -179°; C1-S8-C9-C10 59°; C13-C14-N15-C16 -109°; N15-C16-C17-N18 -178° | 6.0

## C(=C\c1nnsn1)/Sc1ccccc1/N=C/c1nn[nH]n1

1: C1-C2-C3-N4 168°; C2-C1-S8-C9 143°; C1-S8-C9-C10 134°; C13-C14-N15-C16 -52°; N15-C16-C17-N18 174° | 0.0
2: C1-C2-C3-N4 154°; C2-C1-S8-C9 143°; C1-S8-C9-C10 144°; C13-C14-N15-C16 52°; N15-C16-C17-N18 -175° | 0.9
3: C1-C2-C3-N4 -3°; C2-C1-S8-C9 -1°; C1-S8-C9-C10 116°; C13-C14-N15-C16 120°; N15-C16-C17-N18 176° | 2.6
4: C1-C2-C3-N4 -163°; C2-C1-S8-C9 -142°; C1-S8-C9-C10 -125°; C13-C14-N15-C16 66°; N15-C16-C17-N18 12° | 4.5
5: C1-C2-C3-N4 -9°; C2-C1-S8-C9 147°; C1-S8-C9-C10 134°; C13-C14-N15-C16 105°; N15-C16-C17-N18 177° | 7.6

## C(=N/c1ccccc1S/C=C/c1nnsn1)/c1nn[nH]n1

1: C1-N2-C3-C4 99°; C7-C8-S9-C10 -74°; C8-S9-C10-C11 -1°; C10-C11-C12-N13 162°; N2-C1-C17-N18 159° | 0.0
2: C1-N2-C3-C4 110°; C7-C8-S9-C10 -72°; C8-S9-C10-C11 -171°; C10-C11-C12-N13 -13°; N2-C1-C17-N18 164° | 4.4
3: C1-N2-C3-C4 81°; C7-C8-S9-C10 -117°; C8-S9-C10-C11 -161°; C10-C11-C12-N13 -4°; N2-C1-C17-N18 -2° | 5.2
4: C1-N2-C3-C4 -80°; C7-C8-S9-C10 113°; C8-S9-C10-C11 155°; C10-C11-C12-N13 0°; N2-C1-C17-N18 180° | 6.8
5: C1-N2-C3-C4 -114°; C7-C8-S9-C10 71°; C8-S9-C10-C11 150°; C10-C11-C12-N13 148°; N2-C1-C17-N18 24° | 11.6

## C(=C/n1ccnc1)/[C@@H]1CCC[C@@H]2CCCO[C@@H]2C1

1: C1-C2-N3-C4 -34°; C2-C1-C8-C9 -135°; C11 on C12 equatorial; C18 on C17 axial | 0.0
2: C1-C2-N3-C4 141°; C2-C1-C8-C9 -131°; C11 on C12 equatorial; C18 on C17 axial | 0.9
3: C1-C2-N3-C4 -77°; C2-C1-C8-C9 96°; C11 on C12 equatorial; C18 on C17 axial | 7.9
4: C1-C2-N3-C4 -43°; C2-C1-C8-C9 -134° | 8.7
5: C1-C2-N3-C4 -38°; C2-C1-C8-C9 -129° | 21.6